Calculated positions (Å), a relaxed molecule. Atoms in the order of the SMILES, hydrogens last

## COCCC(=N)OCc1ccc([N+](=O)[O-])cc1

Double bonds: C5=N6, N13=O14
Aromatic bonds: C9:C10, C9:C17, C10:C11, C11:C12, C12:C16, C16:C17

Angles: C1–O2–C3 111°, O2–C3–C4 109°, C3–C4–C5 114°, C4–C5–N6 129°, C4–C5–O7 110°, N6–C5–O7 121°, C5–O7–C8 116°, O7–C8–C9 112°, C8–C9–C10 120°, C8–C9–C17 121°, C10–C9–C17 120°, C9–C10–C11 121°, C10–C11–C12 118°, C11–C12–N13 119°, C11–C12–C16 122°, N13–C12–C16 119°, C12–N13–O14 118°, C12–N13–O15 118°, O14–N13–O15 125°, C12–C16–C17 118°, C9–C17–C16 121°

C1: at (-0.468, -0.221, 4.822)
O2: at (-0.087, -1.021, 3.723)
C3: at (1.047, -0.489, 3.070)
C4: at (1.442, -1.399, 1.928)
C5: at (0.444, -1.444, 0.801)
N6: at (-0.808, -1.254, 0.844)
O7: at (1.072, -1.754, -0.358)
C8: at (0.231, -1.848, -1.513)
C9: at (-0.094, -0.491, -2.072)
C10: at (0.930, 0.307, -2.583)
C11: at (0.659, 1.565, -3.101)
C12: at (-0.658, 2.002, -3.106)
N13: at (-0.958, 3.333, -3.648)
O14: at (-2.124, 3.700, -3.637)
O15: at (-0.024, 3.996, -4.076)
C16: at (-1.698, 1.233, -2.610)
C17: at (-1.404, -0.019, -2.086)
H18: at (0.337, -0.164, 5.560)
H19: at (-1.338, -0.688, 5.276)
H20: at (-0.725, 0.792, 4.503)
H21: at (1.879, -0.410, 3.778)
H22: at (0.826, 0.519, 2.698)
H23: at (1.584, -2.414, 2.304)
H24: at (2.397, -1.070, 1.521)
H25: at (-1.085, -1.080, 1.805)
H26: at (-0.679, -2.387, -1.259)
H27: at (0.817, -2.423, -2.227)
H28: at (1.948, -0.059, -2.569)
H29: at (1.435, 2.199, -3.499)
H30: at (-2.704, 1.620, -2.630)
H31: at (-2.189, -0.625, -1.658)